## Conformers, calculated (isolated molecules, atoms numbered as in the SMILES, hydrogens last, machine-learned potential, ±0.4 kJ/mol)

### C[Si](C)(C)CN(C=O)COc1ccccc1

conformer: shape | energy above the lowest (kJ/mol)
1: C1-Si2-C5-N6 150°; Si2-C5-N6-C7 -87°; C5-N6-C7-O8 -3°; C5-N6-C9-O10 -75°; N6-C9-O10-C11 172° | 0.00
2: C1-Si2-C5-N6 -132°; Si2-C5-N6-C7 -63°; C5-N6-C7-O8 -2°; C5-N6-C9-O10 -69°; N6-C9-O10-C11 172° | 2.14
3: C1-Si2-C5-N6 60°; Si2-C5-N6-C7 -95°; C5-N6-C7-O8 5°; C5-N6-C9-O10 72°; N6-C9-O10-C11 -173° | 3.50
4: C1-Si2-C5-N6 61°; Si2-C5-N6-C7 -94°; C5-N6-C7-O8 6°; C5-N6-C9-O10 73°; N6-C9-O10-C11 -176° | 3.59

### C[Si](C)(C)CN(C=O)Cc1ccc(Cl)cc1

1: C1-Si2-C5-N6 -98°; Si2-C5-N6-C7 -81°; C5-N6-C7-O8 3°; C5-N6-C9-C10 -66°; N6-C9-C10-C11 -64° | 0.00
2: C1-Si2-C5-N6 137°; Si2-C5-N6-C7 58°; C5-N6-C7-O8 -3°; C5-N6-C9-C10 66°; N6-C9-C10-C11 -111° | 0.67
3: C1-Si2-C5-N6 106°; Si2-C5-N6-C7 -63°; C5-N6-C7-O8 1°; C5-N6-C9-C10 -70°; N6-C9-C10-C11 94° | 1.20
4: C1-Si2-C5-N6 176°; Si2-C5-N6-C7 92°; C5-N6-C7-O8 -2°; C5-N6-C9-C10 -63°; N6-C9-C10-C11 -50° | 1.33
5: C1-Si2-C5-N6 48°; Si2-C5-N6-C7 -94°; C5-N6-C7-O8 0°; C5-N6-C9-C10 61°; N6-C9-C10-C11 -130° | 1.58